## Computed isomers (gas phase, 298.15 K)

### C8H11F2NO (±0.2 kcal/mol)

| isomer | ΔH relative to the lowest isomer listed (kcal/mol) |
| --- | --- |
| C=C[C@H](N/C=C\C(F)F)C(C)=O | 3.6 |
| C=C[C@H](N/C=C/C(F)F)C(C)=O | 0.0 |

### C8H14NOPS (±0.5 kcal/mol)

| isomer | ΔH relative to the lowest isomer listed (kcal/mol) |
| --- | --- |
| CCc1cc(P(C)C)sc1NO | 23.6 |
| C=C[C@H](S/C=C\P(C)C)C(N)=O | 0.0 |